Bond lengths and angles, computed (gas phase, atoms numbered as in the SMILES, hydrogens last)

**CS[C@H]1C[C@H]2COC[C@@H](C(=O)O)[C@]2(S(=O)(=O)c2nc[nH]n2)C1**

| bond | length (Å) |
| --- | --- |
| C1-S2 | 1.800 |
| S2-C3 | 1.803 |
| C3-C4 | 1.542 |
| C4-C5 | 1.521 |
| C5-C6 | 1.513 |
| C6-O7 | 1.425 |
| O7-C8 | 1.418 |
| C8-C9 | 1.541 |
| C9-C10 | 1.513 |
| C10=O11 | 1.205 |
| C10-O12 | 1.342 |
| C9-C13 | 1.543 |
| C13-S14 | 1.828 |
| S14=O15 | 1.429 |
| S14=O16 | 1.431 |
| S14-C17 | 1.771 |
| C17:N18 | 1.357 |
| N18:C19 | 1.314 |
| C19:N20 | 1.346 |
| N20:N21 | 1.343 |
| C13-C22 | 1.546 |
| C22-C3 | 1.555 |
| C13-C5 | 1.547 |
| N21:C17 | 1.322 |
| C1-H23 | 1.088 |
| C1-H24 | 1.089 |
| C1-H25 | 1.087 |
| C3-H26 | 1.092 |
| C4-H27 | 1.086 |
| C4-H28 | 1.090 |
| C5-H29 | 1.098 |
| C6-H30 | 1.088 |
| C6-H31 | 1.091 |
| C8-H32 | 1.088 |
| C8-H33 | 1.086 |
| C9-H34 | 1.097 |
| O12-H35 | 0.966 |
| C19-H36 | 1.076 |
| N20-H37 | 1.004 |
| C22-H38 | 1.089 |
| C22-H39 | 1.088 |

| angle | value (degrees) |
| --- | --- |
| C1-S2-C3 | 98.7 |
| S2-C3-C4 | 116.0 |
| S2-C3-C22 | 110.3 |
| C4-C3-C22 | 107.0 |
| C3-C4-C5 | 100.6 |
| C4-C5-C6 | 123.9 |
| C4-C5-C13 | 105.6 |
| C6-C5-C13 | 113.4 |
| C5-C6-O7 | 107.7 |
| C6-O7-C8 | 114.1 |
| O7-C8-C9 | 112.2 |
| C8-C9-C10 | 114.1 |
| C8-C9-C13 | 112.0 |
| C10-C9-C13 | 115.7 |

**CS[C@H]1C[C@@H]2COC[C@H](C(=O)O)[C@]2(S(=O)(=O)c2nc[nH]n2)C1**

| bond | length (Å) |
| --- | --- |
| C1-S2 | 1.799 |
| S2-C3 | 1.818 |
| C3-C4 | 1.531 |
| C4-C5 | 1.527 |
| C5-C6 | 1.522 |
| C6-O7 | 1.417 |
| O7-C8 | 1.409 |
| C8-C9 | 1.539 |
| C9-C10 | 1.514 |
| C10=O11 | 1.203 |
| C10-O12 | 1.350 |
| C9-C13 | 1.553 |
| C13-S14 | 1.812 |
| S14=O15 | 1.430 |
| S14=O16 | 1.432 |
| S14-C17 | 1.774 |
| C17:N18 | 1.358 |
| N18:C19 | 1.316 |
| C19:N20 | 1.345 |
| N20:N21 | 1.341 |
| C13-C22 | 1.551 |
| C22-C3 | 1.543 |
| C13-C5 | 1.550 |
| N21:C17 | 1.323 |
| C1-H23 | 1.089 |
| C1-H24 | 1.088 |
| C1-H25 | 1.088 |
| C3-H26 | 1.089 |
| C4-H27 | 1.090 |
| C4-H28 | 1.087 |
| C5-H29 | 1.093 |
| C6-H30 | 1.089 |
| C6-H31 | 1.093 |
| C8-H32 | 1.087 |
| C8-H33 | 1.092 |
| C9-H34 | 1.093 |
| O12-H35 | 0.965 |
| C19-H36 | 1.076 |
| N20-H37 | 1.005 |
| C22-H38 | 1.088 |
| C22-H39 | 1.086 |

| angle | value (degrees) |
| --- | --- |
| C1-S2-C3 | 100.0 |
| S2-C3-C4 | 107.7 |
| S2-C3-C22 | 112.9 |
| C4-C3-C22 | 105.8 |
| C3-C4-C5 | 104.5 |
| C4-C5-C6 | 114.7 |
| C4-C5-C13 | 103.5 |
| C6-C5-C13 | 114.6 |
| C5-C6-O7 | 112.3 |
| C6-O7-C8 | 109.6 |
| O7-C8-C9 | 110.3 |
| C8-C9-C10 | 106.9 |
| C8-C9-C13 | 111.6 |
| C10-C9-C13 | 115.0 |

**CS[C@H]1C[C@H](N(C)c2cc(C(C)=O)ccc2C=O)[C@H]2CO[C@H]2C1**

| bond | length (Å) |
| --- | --- |
| C1-S2 | 1.801 |
| S2-C3 | 1.812 |
| C3-C4 | 1.547 |
| C4-C5 | 1.530 |
| C5-N6 | 1.472 |
| N6-C7 | 1.452 |
| N6-C8 | 1.403 |
| C8:C9 | 1.396 |
| C9:C10 | 1.394 |
| C10-C11 | 1.500 |
| C11-C12 | 1.506 |
| C11=O13 | 1.214 |
| C10:C14 | 1.396 |
| C14:C15 | 1.386 |
| C15:C16 | 1.392 |
| C16-C17 | 1.480 |
| C17=O18 | 1.212 |
| C5-C19 | 1.521 |
| C19-C20 | 1.534 |
| C20-O21 | 1.446 |
| O21-C22 | 1.444 |
| C22-C23 | 1.516 |
| C23-C3 | 1.530 |
| C16:C8 | 1.413 |
| C22-C19 | 1.541 |
| C1-H24 | 1.089 |
| C1-H25 | 1.087 |
| C1-H26 | 1.087 |
| C3-H27 | 1.093 |
| C4-H28 | 1.090 |
| C4-H29 | 1.090 |
| C5-H30 | 1.091 |
| C7-H31 | 1.087 |
| C7-H32 | 1.095 |
| C7-H33 | 1.088 |
| C9-H34 | 1.079 |
| C12-H35 | 1.085 |
| C12-H36 | 1.090 |
| C12-H37 | 1.090 |
| C14-H38 | 1.080 |
| C15-H39 | 1.081 |
| C17-H40 | 1.101 |
| C19-H41 | 1.088 |
| C20-H42 | 1.091 |
| C20-H43 | 1.090 |
| C22-H44 | 1.094 |
| C23-H45 | 1.090 |
| C23-H46 | 1.089 |

| angle | value (degrees) |
| --- | --- |
| C1-S2-C3 | 100.8 |
| S2-C3-C4 | 112.4 |
| S2-C3-C23 | 113.1 |
| C4-C3-C23 | 112.1 |
| C3-C4-C5 | 112.4 |
| C4-C5-N6 | 112.1 |
| C4-C5-C19 | 110.1 |
| N6-C5-C19 | 114.4 |
| C5-N6-C7 | 115.0 |
| C5-N6-C8 | 116.2 |
| C7-N6-C8 | 115.9 |
| N6-C8-C9 | 122.3 |
| N6-C8-C16 | 119.6 |
| C9-C8-C16 | 118.0 |